# Enthalpies of homolysis (computed, isolated molecules, 298.15 K, machine-learned potential, ±2 kJ/mol)

## N#CC1CCCC(c2ccccc2)C1

bond: radicals formed; enthalpy of homolysis (kJ/mol)
C-C: [C]#N + [CH]1CCCC(c2ccccc2)C1; 504.2
C-H: N#CC1CCCC(c2cc[c]cc2)C1 + hydrogen atom ([H]); 472.6
C-H: N#CC1CCCC(c2c[c]ccc2)C1 + hydrogen atom ([H]); 470.6
C-H: N#CC1CCCC(c2[c]cccc2)C1 + hydrogen atom ([H]); 467.5
C-C: N#CC1C[CH]CCC1 + phenyl radical ([c]1ccccc1); 426.9
C-H: N#CC1[CH]CCC(c2ccccc2)C1 + hydrogen atom ([H]); 420.5
C-H: N#CC1[CH]C(c2ccccc2)CCC1 + hydrogen atom ([H]); 420.3
C-H: N#CC1C[CH]CC(c2ccccc2)C1 + hydrogen atom ([H]); 415.7
C-H: N#CC1CC[CH]C(c2ccccc2)C1 + hydrogen atom ([H]); 414.7
C-H: N#C[C]1CCCC(c2ccccc2)C1 + hydrogen atom ([H]); 378.8
C-H: N#CC1CCC[C](c2ccccc2)C1 + hydrogen atom ([H]); 371.7

## N#Cc1ccc(C(CO)=NO)cc1

C-C: [C]#N + OCC(=NO)c1cc[c]cc1; 558.8
C-H: N#Cc1[c]cc(C(CO)=NO)cc1 + hydrogen atom ([H]); 479.3
C-H: N#Cc1c[c]c(C(CO)=NO)cc1 + hydrogen atom ([H]); 471.8
C-C: N#Cc1cc[c]cc1 + OC[C]=NO; 464.1
O-H: N#Cc1ccc(C(C[O])=NO)cc1 + hydrogen atom ([H]); 447.9
C-C: N#Cc1ccc([C]=NO)cc1 + [CH2]O; 378.9
O-H: N#Cc1ccc(C(CO)=N[O])cc1 + hydrogen atom ([H]); 347.9
C-O: [CH2]C(=NO)c1ccc(C#N)cc1 + hydroxyl radical ([OH]); 336.0
C-H: N#Cc1ccc(C([CH]O)=NO)cc1 + hydrogen atom ([H]); 333.3
N-O: [N]=C(CO)c1ccc(C#N)cc1 + hydroxyl radical ([OH]); 263.6

## CC(=O)C1CCCC1F

C-F: CC(=O)C1[CH]CCC1 + fluorine atom ([F]); 472.4
C-H: CC(=O)C1CC[CH]C1F + hydrogen atom ([H]); 412.3
C-H: CC(=O)C1CCC[C]1F + hydrogen atom ([H]); 409.3
C-H: CC(=O)C1C[CH]CC1F + hydrogen atom ([H]); 408.9
C-H: CC(=O)C1[CH]CCC1F + hydrogen atom ([H]); 404.6
C-H: [CH2]C(=O)C1CCCC1F + hydrogen atom ([H]); 403.4
C-H: CC(=O)[C]1CCCC1F + hydrogen atom ([H]); 374.7
C-C: methyl radical ([CH3]) + O=[C]C1CCCC1F; 356.5
C-C: acetyl radical (C[C]=O) + FC1[CH]CCC1; 338.1